**Geometry, calculated (gas phase, Å, at the energy minimum)**

17
C6H8O3
C 1.750 3.369 -0.209
H -2.765 -2.760 0.099
H -0.759 -2.170 1.467
H -2.013 -1.942 -1.364
H 1.322 -1.355 0.206
C 0.317 -1.087 -0.122
C -0.695 -2.068 0.390
O -0.751 -3.303 -0.323
H 2.605 3.056 -0.790
H -0.040 2.739 0.782
H 1.638 4.410 0.044
C -1.871 -2.412 -0.399
O 0.972 1.165 -0.129
C 0.836 2.501 0.199
O -0.904 0.646 1.022
H 0.332 -1.100 -1.213
C 0.025 0.312 0.340

Structure: C=COC(=O)C[C@H]1CO1

18
C6H10O2
H 1.615 -0.157 2.036
O -0.579 -1.089 0.896
H 3.460 -1.160 0.681
H -3.398 1.070 -2.065
C 1.909 0.296 1.089
H 2.887 -0.301 -0.746
C 0.683 0.918 0.438
C -3.498 0.137 -1.532
H 0.311 1.764 1.022
O -1.401 0.446 -0.544
H 2.616 1.094 1.320
H 0.909 1.308 -0.555
C -0.465 -0.045 0.315
H 1.894 -1.565 -0.015
H -2.581 -1.221 -0.157
C -2.548 -0.302 -0.719
H -4.391 -0.452 -1.665
C 2.576 -0.743 0.200

Structure: C=COC(=O)CCC

18
C6H8O4
H -0.174 1.949 -3.759
C 1.231 -0.170 -0.228
O 0.533 2.019 -3.105
H 2.067 -0.249 0.468
H 1.507 1.905 -0.775
O -0.584 1.162 0.624
O -0.413 0.090 -2.471
H -1.999 0.064 2.028
H -1.258 -2.812 2.888
O -0.359 -0.985 1.295
C -1.478 -0.877 2.099
C 1.484 0.924 -1.244
H 1.115 -1.140 -0.706
C -1.830 -1.897 2.868
H -2.710 -1.812 3.484
C 0.425 0.938 -2.311
H 2.446 0.779 -1.737
C -0.004 0.112 0.583

Structure: C=COC(=O)CCC(=O)O

17
C5H9NO2
H -1.278 3.244 1.452
H -0.701 -0.875 1.639
H 0.596 -0.831 -2.502
H 0.629 0.271 1.688
N -0.719 2.477 1.108
O 0.765 -1.142 -0.452
H 2.179 -2.664 -3.037
H -2.263 0.989 1.034
C -0.340 0.070 1.229
C 1.932 -2.431 -2.015
C 1.083 -1.445 -1.762
C -0.117 -0.131 -0.242
H -1.478 1.239 2.591
O -0.636 0.496 -1.127
C -1.305 1.204 1.517
H 2.382 -3.004 -1.219
H -0.728 2.536 0.098

Structure: C=COC(=O)CCN

14
C4H7NO2
H 2.273 1.003 -2.318
C 2.310 -0.035 -2.026
C -0.318 -0.278 0.355
O 0.527 0.288 -0.544
H -2.770 -0.466 1.477
C -1.273 0.765 0.894
C 1.472 -0.534 -1.129
H -1.800 1.199 0.044
H -0.672 1.571 1.317
H 1.451 -1.558 -0.792
N -2.219 0.285 1.872
H 3.045 -0.683 -2.474
H -1.728 -0.119 2.657
O -0.299 -1.436 0.666

Structure: C=COC(=O)CN

16
C5H8O3
C 2.399 -1.662 0.250
H -0.352 -0.992 1.856
H 1.007 0.074 1.504
H -2.485 2.920 0.277
O 1.190 -1.912 0.946
H 2.945 -2.599 0.228
O -0.184 -0.810 -1.230
H 2.207 -1.330 -0.770
C -1.737 1.351 -0.904
H -3.005 2.879 -1.509
C -2.449 2.449 -0.692
C 0.419 -0.769 1.120
C -0.273 -0.307 -0.147
H 2.994 -0.909 0.775
H -1.653 0.828 -1.843
O -1.024 0.788 0.139

Structure: C=COC(=O)COC